## Computed acidities (gas phase, 298.15 K, ±0.02 eV)

### CCC(=O)CCN

ion formed      atom  deprotonation enthalpy (eV)
CCC(=O)[CH-]CN  C     15.736
C[CH-]C(=O)CCN  C     15.801
CCC(=O)CC[NH-]  N     16.784

### CC(C)(S)CCc1ccccc1

ion formed             atom  deprotonation enthalpy (eV)
CC(C)([S-])CCc1ccccc1  S     15.090